Calculated vibrations (isolated molecules, harmonic)

COC[C@@H](CC=O)C(F)F, C6H10F2O2

Vibrational wavenumbers, cm⁻¹: 59, 66, 88, 97, 140, 165, 191, 230, 234, 257, 353, 401, 512, 556, 660, 712, 751, 857, 956, 972, 1002, 1022, 1113, 1128, 1155, 1171, 1178, 1190, 1224, 1254, 1280, 1313, 1346, 1393, 1412, 1423, 1431, 1436, 1461, 1483, 1501, 1512, 1532, 1781, 2936, 2987, 3001, 3038, 3048, 3060, 3074, 3086, 3145, 3145
Zero-point energy: 421.8 kJ/mol
Entropy at 298.15 K (vibrations below 60 cm^-1 counted as 60): 441.2 J/(mol K)
Rotational constants (GHz): 1.207, 1.100, 0.662

COC[C@@H](CC=O)CC(C)(C)C, C10H20O2

Vibrational wavenumbers, cm⁻¹: 41, 49, 64, 86, 102, 132, 179, 202, 226, 228, 236, 256, 284, 300, 320, 349, 370, 390, 412, 441, 479, 596, 698, 744, 774, 856, 900, 919, 947, 950, 958, 960, 978, 1016, 1033, 1048, 1082, 1118, 1150, 1168, 1189, 1206, 1224, 1235, 1253, 1274, 1292, 1298, 1330, 1352, 1396, 1401, 1402, 1408, 1415, 1423, 1430, 1452, 1482, 1486, 1489, 1492, 1494, 1499, 1514, 1514, 1516, 1525, 1533, 1775, 2918, 2978, 2994, 3018, 3019, 3021, 3027, 3033, 3036, 3049, 3056, 3064, 3073, 3094, 3096, 3099, 3101, 3102, 3106, 3138
Zero-point energy: 755.8 kJ/mol
Entropy at 298.15 K (vibrations below 60 cm^-1 counted as 60): 507.0 J/(mol K)
Rotational constants (GHz): 1.066, 0.583, 0.441

COC[C@@H](CC=O)CCCl, C7H13ClO2

Vibrational wavenumbers, cm⁻¹: 36, 43, 48, 93, 101, 131, 186, 204, 232, 281, 307, 370, 406, 462, 543, 598, 694, 785, 833, 908, 931, 980, 999, 1009, 1060, 1097, 1135, 1148, 1177, 1179, 1195, 1213, 1236, 1255, 1281, 1297, 1330, 1363, 1397, 1403, 1423, 1429, 1470, 1479, 1485, 1498, 1501, 1515, 1538, 1781, 2904, 2983, 2998, 3018, 3033, 3038, 3044, 3057, 3089, 3101, 3121, 3144, 3158
Zero-point energy: 512.9 kJ/mol
Entropy at 298.15 K (vibrations below 60 cm^-1 counted as 60): 462.2 J/(mol K)
Rotational constants (GHz): 1.369, 0.634, 0.497

COC[C@@H](CC=O)Cc1ccccc1, C12H16O2

Vibrational wavenumbers, cm⁻¹: 29, 43, 53, 58, 91, 115, 152, 177, 205, 225, 235, 300, 342, 362, 402, 411, 504, 542, 622, 629, 695, 712, 747, 764, 835, 844, 860, 913, 925, 955, 974, 988, 998, 1005, 1019, 1050, 1060, 1096, 1121, 1152, 1166, 1173, 1190, 1199, 1206, 1219, 1235, 1257, 1275, 1319, 1321, 1342, 1363, 1390, 1408, 1416, 1425, 1451, 1482, 1486, 1498, 1500, 1514, 1532, 1533, 1632, 1654, 1776, 2922, 2980, 2995, 3022, 3033, 3041, 3049, 3051, 3069, 3093, 3138, 3167, 3170, 3185, 3194, 3207
Zero-point energy: 672.8 kJ/mol
Entropy at 298.15 K (vibrations below 60 cm^-1 counted as 60): 503.8 J/(mol K)
Rotational constants (GHz): 1.158, 0.361, 0.317

COC[C@@H](CC=O)SC, C6H12O2S

Vibrational wavenumbers, cm⁻¹: 67, 71, 94, 102, 121, 147, 189, 200, 233, 255, 324, 345, 423, 502, 528, 694, 741, 826, 939, 971, 984, 996, 1027, 1048, 1115, 1146, 1170, 1188, 1203, 1229, 1250, 1285, 1308, 1363, 1370, 1416, 1422, 1473, 1481, 1483, 1499, 1500, 1512, 1525, 1779, 2928, 2981, 2999, 3031, 3047, 3049, 3056, 3058, 3112, 3141, 3145, 3146
Zero-point energy: 462.0 kJ/mol
Entropy at 298.15 K (vibrations below 60 cm^-1 counted as 60): 446.2 J/(mol K)
Rotational constants (GHz): 1.852, 0.819, 0.644

COC[C@@H](CC=O)c1ccc(C#N)cc1, C12H13NO2

Vibrational wavenumbers, cm⁻¹: 12, 43, 51, 72, 101, 124, 139, 154, 198, 202, 229, 248, 290, 308, 369, 408, 454, 494, 547, 568, 603, 637, 663, 736, 764, 770, 835, 854, 861, 894, 950, 978, 983, 997, 1040, 1042, 1086, 1128, 1134, 1174, 1188, 1200, 1215, 1218, 1223, 1248, 1273, 1303, 1321, 1343, 1374, 1401, 1416, 1422, 1445, 1452, 1482, 1500, 1513, 1531, 1547, 1609, 1660, 1778, 2280, 2932, 2994, 3002, 3030, 3050, 3060, 3061, 3088, 3142, 3181, 3201, 3208, 3216
Zero-point energy: 593.6 kJ/mol
Entropy at 298.15 K (vibrations below 60 cm^-1 counted as 60): 514.3 J/(mol K)
Rotational constants (GHz): 1.222, 0.293, 0.257